Bond strengths of CN(C)c1cocc1CN (computed, gas phase, 298.15 K, machine-learned potential, ±0.5 kcal/mol)

| bond | radicals formed | bond dissociation enthalpy (kcal/mol) |
| --- | --- | --- |
| C-H | CN(C)c1co[c]c1CN + [H] | 119.0 |
| C-H | CN(C)c1[c]occ1CN + [H] | 118.9 |
| C-C | CN(C)c1[c]coc1 + [CH2]N | 102.0 |
| N-H | CN(C)c1cocc1C[NH] + [H] | 100.6 |
| C-N | C[N]C + NCc1[c]coc1 | 100.2 |
| C-H | [CH2]N(C)c1cocc1CN + [H] | 92.2 |
| C-H | CN(C)c1cocc1[CH]N + [H] | 82.6 |
| C-N | [CH2]c1cocc1N(C)C + [NH2] | 74.4 |
| C-N | [CH3] + C[N]c1cocc1CN | 66.8 |